Calculated positions (Å), relaxed molecules. Atoms in no particular order

27
C11H15Cl
C -1.676 1.864 -0.012
H 1.156 -2.265 -0.132
H 3.918 -0.540 1.737
H 3.447 -2.219 1.982
C -1.460 1.885 -1.387
H -2.769 3.027 -2.651
C -0.696 -0.412 -1.252
C -1.776 3.105 -2.205
C -0.576 -1.631 0.954
H 1.031 -2.934 1.485
H 1.524 -0.675 2.451
H -0.875 -1.456 1.986
C -1.408 0.721 0.736
C 0.893 -2.024 0.900
H -0.792 0.722 -3.063
H -1.583 0.726 1.804
C -0.967 0.728 -1.994
H -0.326 -1.301 -1.745
H -1.758 4.004 -1.591
H 3.568 -1.567 0.352
C -0.913 -0.426 0.127
H 1.654 -0.015 0.835
C 3.269 -1.334 1.374
C 1.805 -0.921 1.424
H -2.058 2.749 0.481
Cl -1.573 -3.042 0.422
H -1.060 3.229 -3.016

SMILES: CCC[C@H](Cl)c1ccc(C)cc1

---

29
C12H14ClNO
H -1.166 -3.153 -2.469
C -1.757 0.600 -1.792
O 1.845 0.363 0.898
C 1.130 -0.854 1.078
H 1.673 0.789 2.906
H 2.440 -2.385 0.188
C -2.714 -0.157 -2.453
H -3.261 -2.077 -3.231
H 1.374 -1.270 2.062
C -0.585 -0.009 -1.362
C 1.535 -1.818 0.010
H -1.751 2.101 2.444
H -0.661 1.003 3.452
C -0.362 -1.372 -1.578
H 0.052 -0.673 1.049
C 1.607 1.315 1.947
C -2.510 -1.508 -2.704
C -0.778 1.661 2.601
H 1.235 -2.825 -1.784
N 2.607 2.333 1.907
H 2.552 2.838 1.033
C 0.245 1.920 1.790
C 0.863 -2.048 -1.126
Cl -4.178 0.597 -2.989
H -1.927 1.654 -1.625
C -1.332 -2.102 -2.274
H 3.527 1.915 1.957
H 0.177 0.582 -0.873
H 0.121 2.580 0.938

SMILES: C=C[C@H](N)OC/C=C\c1ccc(Cl)cc1